Electron affinities of radicals (computed, isolated molecules, 298.15 K, ±0.02 eV)

radical	anion	electron affinity (eV)
CN(C)CNS(=O)(=O)[CH]O	CN(C)CNS(=O)(=O)[CH-]O	1.434
C#Cc1cccc(C(=O)[N]CCN)c1	C#Cc1cccc(C(=O)[N-]CCN)c1	3.173
CC(C)(C)C(=O)C[CH]C(=O)[N+](=O)[O-]	CC(C)(C)C(=O)C[CH-]C(=O)[N+](=O)[O-]	3.199
CN(C)CNS(=O)(=O)C[O]	CN(C)CNS(=O)(=O)C[O-]	3.260
[C]#Cc1cccc(C(=O)NCCN)c1	[C-]#Cc1cccc(C(=O)NCCN)c1	3.376
CN(C)C[N]S(=O)(=O)CO	CN(C)C[N-]S(=O)(=O)CO	3.420